Enthalpies of isomers of C10H11Cl, computed (isolated molecules, 298.15 K, ±0.5 kcal/mol)

isomer: ΔH relative to the lowest isomer listed (kcal/mol)
Cc1ccc(/C=C/CCl)cc1: 0.0
CC/C=C/c1cccc(Cl)c1: 0.7
C=Cc1cccc(CCCl)c1: 1.4
Cl[C@H](c1ccccc1)C1CC1: 10.4